Geometry and vibrations (calculated, isolated molecules, Å, at the energy minimum)

C/C(=C\c1cccc2sncc12)c1nn[nH]n1, C11H9N5S

Vibrational wavenumbers, cm⁻¹: 32, 47, 62, 71, 151, 170, 191, 199, 221, 262, 312, 335, 389, 455, 489, 502, 524, 551, 564, 576, 587, 658, 718, 730, 743, 765, 771, 777, 809, 882, 902, 911, 917, 940, 990, 998, 1028, 1058, 1067, 1079, 1129, 1148, 1178, 1185, 1204, 1236, 1266, 1286, 1311, 1330, 1369, 1395, 1428, 1434, 1471, 1490, 1495, 1501, 1515, 1530, 1611, 1626, 1696, 3044, 3109, 3151, 3164, 3187, 3199, 3202, 3210, 3664
Zero-point energy: 503.6 kJ/mol
Entropy at 298.15 K (vibrations below 60 cm^-1 counted as 60): 495.4 J/(mol K)
Rotational constants (GHz): 1.018, 0.208, 0.179

26
C/C(=C\c1cccc2sncc12)c1nn[nH]n1
H 1.9061 0.3930 3.6810
H -1.5166 -0.5294 -0.4709
C 0.7519 0.2857 1.8714
S 1.0735 -4.1651 1.9378
C 0.3348 -1.9115 1.0220
N 0.1638 -4.1876 0.5470
N -3.0060 1.4224 -3.2861
H -2.4279 3.0985 -4.2950
C -0.6195 0.0228 -0.2159
C 1.6545 -1.6313 3.0636
N -2.4355 0.7934 -2.2981
C -1.2924 1.4756 -2.0114
H 2.2146 -2.0502 3.8869
C 1.0688 -2.4504 2.0902
C 1.4810 -0.2679 2.9387
H 1.6451 1.4877 -0.2512
H 1.2745 2.1872 -1.8373
H -0.7321 -2.8315 -0.7136
N -1.1350 2.5300 -2.8071
H 0.6340 2.9320 -0.3887
C -0.3420 1.1080 -0.9610
C 0.8771 1.9722 -0.8468
C -0.1449 -2.9701 0.1836
C 0.1768 -0.5115 0.8935
H 0.6118 1.3564 1.8317
N -2.2164 2.4418 -3.5639

CC(=O)OCOC(=O)NCF, C5H8FNO4

Vibrational wavenumbers, cm⁻¹: 36, 40, 51, 72, 88, 104, 146, 202, 293, 351, 391, 464, 513, 546, 596, 627, 676, 706, 792, 850, 913, 1008, 1021, 1052, 1074, 1091, 1150, 1194, 1212, 1241, 1280, 1324, 1355, 1410, 1438, 1459, 1480, 1487, 1494, 1511, 1560, 1821, 1830, 3068, 3106, 3131, 3144, 3177, 3185, 3207, 3648
Zero-point energy: 380.5 kJ/mol
Entropy at 298.15 K (vibrations below 60 cm^-1 counted as 60): 458.8 J/(mol K)
Rotational constants (GHz): 3.009, 0.435, 0.431

19
CC(=O)OCOC(=O)NCF
C -1.0539 0.7122 0.7046
O -0.9154 0.1115 -0.5053
H -1.1136 2.4720 2.5340
O 0.9274 -1.3998 -2.4542
H 2.7238 -3.0112 -0.4735
O -1.1727 0.1395 1.7540
H -1.3704 -1.6918 0.3697
O 0.5328 -1.6769 -0.2497
C -0.8073 -1.2947 -0.4657
H -0.9221 3.9007 1.4579
F -2.7612 3.1408 1.6079
H 3.3283 -2.1168 -1.8945
C 1.3265 -1.6738 -1.3568
H -1.1516 -1.6446 -1.4312
H 3.1391 -1.3126 -0.3168
H -1.0315 2.4057 -0.4105
C 2.7269 -2.0571 -0.9951
C -1.3891 2.9294 1.5899
N -1.0158 2.0674 0.5354

O=C(O)c1cccc(/C=C\C(F)F)c1, C10H8F2O2

Vibrational wavenumbers, cm⁻¹: 30, 51, 67, 100, 126, 156, 209, 237, 315, 370, 395, 427, 451, 478, 530, 564, 595, 620, 639, 687, 712, 753, 757, 793, 838, 893, 948, 963, 1000, 1012, 1016, 1061, 1088, 1122, 1125, 1142, 1185, 1194, 1230, 1257, 1330, 1344, 1372, 1390, 1392, 1443, 1486, 1523, 1629, 1655, 1704, 1800, 3115, 3163, 3192, 3195, 3196, 3206, 3225, 3778
Zero-point energy: 426.3 kJ/mol
Entropy at 298.15 K (vibrations below 60 cm^-1 counted as 60): 464.0 J/(mol K)
Rotational constants (GHz): 1.711, 0.297, 0.270

22
O=C(O)c1cccc(/C=C\C(F)F)c1
O 3.0417 -1.5615 -1.9679
H 0.9947 -0.6696 2.5028
F -3.2731 -1.2854 2.7720
H -2.5239 -0.4413 1.1361
C -0.5270 1.5262 -1.1761
O 2.3026 -0.2420 -3.6187
C 0.0569 -0.4046 2.0292
H -1.3602 1.5954 0.7956
C 0.4130 0.9418 -2.0145
C 2.2838 -0.7083 -2.3538
C 1.2448 -0.0597 -1.5153
F -2.9230 0.8613 2.5866
C -0.6506 1.1057 0.1432
C -1.0636 -0.5737 2.7395
H -1.1599 2.3196 -1.5462
H 0.5152 1.2636 -3.0394
H 1.7877 -1.2535 0.1663
C -2.4416 -0.3645 2.2181
C 0.1618 0.0821 0.6447
H -1.0134 -0.9301 3.7593
H 3.0084 -0.7240 -4.0671
C 1.1257 -0.4776 -0.1942

CC[C@H](COC)c1cc(NC)cc2c1CC2, C14H21NO

Vibrational wavenumbers, cm⁻¹: 17, 51, 67, 86, 95, 102, 137, 152, 179, 186, 208, 229, 240, 246, 250, 274, 295, 350, 362, 397, 461, 492, 519, 540, 595, 620, 645, 707, 722, 778, 812, 824, 853, 856, 868, 907, 950, 978, 1006, 1011, 1043, 1057, 1066, 1090, 1096, 1132, 1137, 1158, 1170, 1173, 1181, 1190, 1194, 1211, 1215, 1231, 1239, 1264, 1265, 1290, 1329, 1336, 1342, 1370, 1390, 1415, 1420, 1446, 1469, 1470, 1480, 1489, 1495, 1499, 1499, 1505, 1510, 1514, 1517, 1524, 1531, 1540, 1640, 1664, 2967, 2992, 2994, 3006, 3025, 3032, 3038, 3046, 3054, 3062, 3080, 3087, 3102, 3108, 3116, 3118, 3134, 3138, 3146, 3206, 3614
Zero-point energy: 854.9 kJ/mol
Entropy at 298.15 K (vibrations below 60 cm^-1 counted as 60): 552.2 J/(mol K)
Rotational constants (GHz): 0.666, 0.314, 0.272

37
CC[C@H](COC)c1cc(NC)cc2c1CC2
C -2.3826 1.8034 -0.0184
H -2.2283 -4.3500 1.4095
C -2.4560 -0.2895 0.3260
H -2.2406 2.5660 0.7467
H 1.3025 1.5216 1.7599
H -2.4629 2.2862 -0.9919
H -3.0378 -2.3438 0.7108
H 2.6087 1.5523 -1.7132
H 0.5451 2.1850 -0.5057
H 1.5148 0.5947 -3.7453
C 0.9275 0.8424 -2.8621
C -0.1157 0.2255 -0.0637
C 1.7906 0.8399 -1.6090
H 0.4831 1.8258 -3.0213
H 1.1320 -1.5205 0.0527
C -1.5625 -4.4248 0.5508
C 0.9980 1.2008 -0.3521
C -1.4429 0.6127 0.0526
O 2.8358 2.3490 0.6560
H 3.1289 2.7266 2.6715
H 4.2786 1.5901 1.9341
H 0.3100 -3.6471 0.1499
C -2.2407 -1.6447 0.5054
C 1.9024 1.3122 0.8656
H 0.1155 0.1197 -2.7810
H -4.0485 0.9496 1.2390
C -3.5354 0.7773 0.2940
H 2.2453 -0.1453 -1.4727
C 0.1188 -1.1387 0.1225
C -0.9044 -2.0653 0.4027
H 2.4271 0.3616 1.0345
C 3.6933 2.4990 1.7617
H -1.0766 -5.3960 0.5937
H 4.3672 3.3222 1.5432
H -2.1705 -4.3738 -0.3590
H -4.2734 0.6727 -0.5000
N -0.5468 -3.3970 0.6126

C#C[C@]1([C@H](O)N2CC[C@H](F)[C@H]2C)CCN[C@@]1(Br)C#CF, C14H17BrF2N2O

Vibrational wavenumbers, cm⁻¹: 38, 52, 63, 85, 96, 100, 119, 124, 151, 172, 174, 186, 195, 218, 245, 266, 298, 312, 331, 343, 360, 376, 398, 401, 412, 443, 450, 512, 531, 549, 558, 568, 584, 643, 663, 676, 705, 748, 753, 796, 816, 829, 862, 901, 943, 949, 961, 980, 997, 1007, 1035, 1058, 1088, 1099, 1115, 1118, 1126, 1141, 1160, 1194, 1204, 1213, 1232, 1248, 1267, 1275, 1301, 1311, 1316, 1334, 1341, 1355, 1358, 1368, 1384, 1402, 1406, 1409, 1457, 1469, 1484, 1490, 1500, 1512, 1524, 1535, 2175, 2401, 2957, 2968, 3041, 3055, 3078, 3094, 3098, 3101, 3116, 3117, 3128, 3142, 3144, 3155, 3458, 3568, 3680
Zero-point energy: 773.1 kJ/mol
Entropy at 298.15 K (vibrations below 60 cm^-1 counted as 60): 605.5 J/(mol K)
Rotational constants (GHz): 0.421, 0.228, 0.198

37
C#C[C@]1([C@H](O)N2CC[C@H](F)[C@H]2C)CCN[C@@]1(Br)C#CF
C 1.0627 -2.6499 1.3148
C 1.5272 -1.2693 -0.8856
H -3.6580 0.0919 0.3381
H 3.5407 -1.1721 -0.6167
C 1.2217 -1.9768 0.3374
C -0.6789 -0.7071 -1.9954
H 2.0998 1.0770 0.1390
H -2.5947 -1.4383 -2.9618
C 0.5630 -0.1855 -1.4397
C -1.1931 0.9155 2.9972
C -1.6987 -1.0828 -2.5159
H -0.7992 2.4578 1.5011
C -1.5865 -0.1590 0.8789
F -1.1419 -1.4632 2.8270
H 3.4555 1.0792 -1.9405
O 1.4203 1.7096 -0.1363
H -0.5962 0.6103 3.8533
C -0.3355 1.5408 1.8890
N -0.2693 0.4906 0.8647
H -1.5293 -1.1301 0.3916
H 1.2315 -0.0600 -3.4973
F 0.8707 -3.3438 2.3647
C -1.8131 -0.3307 2.3705
H -2.8841 1.5934 0.8445
H -0.4118 1.6482 -0.9097
C 2.8985 0.1631 -2.1189
H 3.4171 -0.4391 -2.8657
C 1.4478 0.4337 -2.5549
N 2.7590 -0.5792 -0.8564
H 0.6615 1.8018 2.2253
C 0.2675 0.9539 -0.3927
H -2.5536 0.9147 -0.7528
H -1.9591 1.6034 3.3491
C -2.7329 0.6664 0.2894
H -2.8632 -0.4765 2.6188
H 1.2385 1.4952 -2.6502
Br 1.6164 -2.7832 -2.3039

C#C[C@]1([C@H](O)N2CC[C@H](F)[C@@H]2C)CCN[C@]1(Br)C#CF, C14H17BrF2N2O

Vibrational wavenumbers, cm⁻¹: 30, 38, 48, 55, 67, 92, 97, 114, 122, 135, 154, 179, 194, 224, 234, 248, 253, 267, 308, 325, 348, 359, 371, 399, 405, 429, 439, 445, 507, 524, 552, 560, 636, 651, 662, 684, 689, 743, 762, 774, 796, 820, 856, 891, 928, 958, 965, 993, 996, 1017, 1038, 1052, 1076, 1082, 1091, 1129, 1144, 1153, 1179, 1191, 1212, 1228, 1239, 1248, 1262, 1279, 1296, 1309, 1326, 1330, 1348, 1359, 1376, 1389, 1391, 1400, 1419, 1431, 1436, 1474, 1484, 1488, 1500, 1510, 1521, 1529, 2162, 2409, 2947, 2970, 3043, 3050, 3080, 3095, 3100, 3100, 3116, 3123, 3136, 3141, 3148, 3154, 3456, 3595, 3772
Zero-point energy: 770.8 kJ/mol
Entropy at 298.15 K (vibrations below 60 cm^-1 counted as 60): 627.4 J/(mol K)
Rotational constants (GHz): 0.416, 0.190, 0.172

37
C#C[C@]1([C@H](O)N2CC[C@H](F)[C@@H]2C)CCN[C@]1(Br)C#CF
H 0.3105 1.3241 0.8001
C -2.0109 -2.3104 1.4301
H -0.3568 -0.5738 2.9308
H -1.8739 -3.2600 1.9419
C -1.4847 1.2271 2.5967
H -1.9491 1.2728 3.5812
H 0.1413 -2.3268 1.1481
C 0.4589 0.2920 0.5007
C -1.1485 -0.2096 2.2567
N 1.3153 1.4258 -2.9303
H 2.3361 -2.9087 -2.0087
C -0.1226 1.2447 -3.1320
Br 0.9809 3.2396 -0.7200
C -0.5997 0.5713 -1.8330
H -0.7585 -2.1409 -0.3621
C -2.3189 -1.1697 2.3990
C 1.3155 -0.9643 -1.4409
C 1.8637 -1.9994 -1.7285
H -1.2321 1.2387 -1.2540
H -1.1525 -0.3457 -2.0121
H -0.5932 1.8504 2.6225
C 3.0174 1.3715 -1.2557
F 5.4289 1.2569 -0.7224
H -0.6294 2.2008 -3.2751
H -2.8545 -2.4068 0.7504
H -2.4635 -1.4883 3.4297
H -0.2875 0.6237 -4.0098
H 1.7661 2.1496 -3.4676
C 4.1858 1.3154 -1.0043
C 0.6839 0.2950 -1.0262
F -3.5051 -0.5464 2.0149
H 1.9797 -0.9025 0.7407
N -0.7436 -0.4160 0.8594
O 1.6230 -0.1282 1.1893
C -0.7454 -1.8682 0.6897
H -2.1833 1.6330 1.8686
C 1.6070 1.4329 -1.5677